# Computed geometry and vibrations (gas phase, Å, at the energy minimum)

## NC(=O)/C=C\C=N/[SiH3], C4H8N2OSi

16
C4H8N2OSi
H -1.71 -0.30 0.37
H 1.89 -1.06 -0.71
H 0.89 3.20 0.73
H -1.22 4.13 0.08
N -1.38 1.67 0.80
H 1.64 -3.14 -1.53
H -0.78 3.59 2.40
C 0.38 0.20 -0.00
C 0.05 -2.25 -0.55
O -1.10 -2.38 -0.16
H 0.24 -4.13 -1.30
N 0.73 -3.27 -1.13
H 1.08 1.02 0.03
C 0.84 -0.99 -0.43
C -0.99 0.52 0.41
Si -0.57 3.18 1.00

Vibrational wavenumbers, cm⁻¹: 23, 39, 94, 129, 175, 180, 263, 314, 370, 424, 551, 569, 675, 689, 721, 739, 784, 829, 853, 951, 974, 986, 999, 1013, 1068, 1117, 1259, 1318, 1387, 1465, 1628, 1663, 1696, 1759, 2199, 2270, 2274, 3144, 3155, 3176, 3612, 3753
Zero-point energy: 73.3 kcal/mol
Entropy at 298.15 K (vibrations below 60 cm^-1 counted as 60): 411.9 J/(mol K)
Rotational constants (GHz): 6.432, 0.637, 0.585

## NC(=O)/C=C\C=N\[SiH3], C4H8N2OSi

16
C4H8N2OSi
C -0.35 -0.80 0.34
H 0.75 -1.59 -1.32
H -0.63 0.12 0.87
N 1.44 2.82 -1.51
H -2.11 -0.95 2.75
C 0.52 -0.66 -0.83
H 2.02 2.61 -2.30
H -1.06 -3.11 3.00
O 0.12 2.11 0.18
H -3.00 -2.88 1.60
Si -1.77 -2.22 2.06
H 1.65 0.41 -2.22
N -0.74 -1.96 0.69
C 1.02 0.48 -1.34
H 1.35 3.77 -1.19
C 0.80 1.85 -0.80

Vibrational wavenumbers, cm⁻¹: 21, 75, 91, 129, 150, 178, 223, 333, 357, 359, 525, 570, 680, 683, 726, 731, 832, 848, 856, 963, 964, 968, 1014, 1021, 1073, 1127, 1247, 1316, 1362, 1458, 1628, 1652, 1689, 1755, 2223, 2268, 2269, 3092, 3158, 3181, 3616, 3758
Zero-point energy: 73.1 kcal/mol
Entropy at 298.15 K (vibrations below 60 cm^-1 counted as 60): 414.4 J/(mol K)
Rotational constants (GHz): 5.369, 0.646, 0.581

## C=C[C@H](CC)OC(=O)CCc1ccccc1, C14H18O2

34
C14H18O2
C -1.80 -2.93 0.51
H 0.66 -0.24 1.87
H 3.02 -0.86 1.75
C -1.05 0.53 -2.19
H -0.71 4.51 2.05
H -1.96 0.66 -1.62
O 1.27 1.00 -1.77
H -2.69 -3.17 1.08
H 1.61 2.19 0.24
H -0.48 -4.01 1.82
C -0.76 -1.84 -1.38
H -1.09 1.15 -3.08
H 1.37 -2.05 -1.51
C 0.13 0.98 -1.37
C -0.56 -3.40 0.93
C -0.30 3.88 1.27
C 0.48 -2.31 -0.95
H -1.09 3.69 0.54
H 3.37 0.67 0.78
C -0.87 -0.94 -2.59
C 2.66 0.05 1.30
C 0.83 1.67 0.79
H 1.55 -3.45 0.52
C 1.38 0.40 1.37
H -0.58 2.03 2.35
C -1.90 -2.16 -0.63
C 0.22 2.57 1.84
H 0.99 2.77 2.59
H -2.86 -1.79 -0.96
C 0.58 -3.09 0.20
H -1.71 -1.24 -3.20
H 0.03 -1.03 -3.19
H 0.49 4.43 0.77
O -0.24 1.33 -0.13

Vibrational wavenumbers, cm⁻¹: 11, 21, 50, 57, 70, 79, 103, 118, 168, 193, 217, 249, 314, 337, 351, 362, 397, 410, 457, 497, 521, 563, 614, 628, 695, 710, 728, 762, 780, 783, 858, 877, 900, 920, 947, 955, 972, 978, 986, 1004, 1008, 1012, 1020, 1039, 1050, 1061, 1102, 1114, 1161, 1164, 1174, 1199, 1205, 1223, 1232, 1267, 1290, 1317, 1320, 1331, 1354, 1361, 1372, 1391, 1400, 1417, 1466, 1482, 1486, 1487, 1496, 1506, 1516, 1533, 1632, 1654, 1698, 1787, 3041, 3043, 3053, 3067, 3077, 3091, 3106, 3116, 3130, 3130, 3144, 3155, 3164, 3176, 3186, 3194, 3205, 3239
Zero-point energy: 182.0 kcal/mol
Entropy at 298.15 K (vibrations below 60 cm^-1 counted as 60): 542.1 J/(mol K)
Rotational constants (GHz): 0.744, 0.385, 0.335

## Nc1cccc(NC(=O)CBr)c1, C8H9BrN2O

21
C8H9BrN2O
H -0.98 0.33 -2.05
C 0.45 -0.32 0.89
Br -1.43 -0.49 -4.31
N -0.44 -0.22 -1.40
C 0.07 1.56 2.35
H 0.86 -1.31 0.71
O 0.68 -2.22 -1.27
H 0.18 2.04 3.31
N 1.24 -0.39 3.16
C 0.60 0.29 2.13
H -1.03 3.19 1.50
H -0.95 -2.69 -3.27
C -0.78 1.61 0.09
H -1.31 2.11 -0.71
C -0.38 -1.78 -3.30
H 1.65 0.20 3.87
C 0.00 -1.41 -1.88
C -0.24 0.34 -0.13
H 0.54 -1.94 -3.87
H 1.88 -1.11 2.86
C -0.61 2.21 1.33

Vibrational wavenumbers, cm⁻¹: 24, 54, 77, 90, 155, 221, 254, 302, 321, 340, 434, 454, 471, 534, 547, 585, 628, 652, 665, 699, 720, 780, 793, 866, 895, 896, 975, 976, 994, 1012, 1100, 1138, 1181, 1184, 1206, 1251, 1276, 1314, 1351, 1364, 1452, 1503, 1531, 1594, 1652, 1657, 1673, 1740, 3119, 3177, 3183, 3187, 3204, 3234, 3572, 3590, 3677
Zero-point energy: 102.2 kcal/mol
Entropy at 298.15 K (vibrations below 60 cm^-1 counted as 60): 454.5 J/(mol K)
Rotational constants (GHz): 1.703, 0.279, 0.240

## CP(C)[C@H]1Cc2nncnc2[C@H](CN)C1, C10H17N4P

32
C10H17N4P
H -2.08 -0.39 0.28
H -1.64 1.31 -2.79
C 1.36 -2.51 3.14
H -0.43 -3.23 -2.21
C 0.69 -2.03 -1.00
C 0.01 3.63 -0.32
H 1.76 -3.39 3.63
H 0.01 1.94 -2.67
N 1.54 -1.36 3.79
H -1.04 1.18 2.01
H -0.29 4.54 -0.83
P -1.28 2.34 -0.61
H 0.74 -2.42 -3.00
N 1.06 -0.25 3.23
H 0.08 3.86 0.74
C 0.44 -0.33 2.06
H 0.99 3.31 -0.69
H 1.35 -1.18 -1.15
H -1.05 -2.54 0.12
C -1.16 -0.42 -0.30
H 1.30 -2.85 -0.60
N 0.05 -2.34 -2.27
H 0.60 0.81 -0.53
H 0.59 1.75 1.74
C 0.29 -1.57 1.40
C -0.36 0.85 -0.01
C -0.37 -1.68 0.06
N 0.77 -2.67 1.96
C -1.03 2.13 -2.42
H -1.36 3.04 -2.92
C -0.10 0.95 1.50
H -1.43 -0.49 -1.35

Vibrational wavenumbers, cm⁻¹: 38, 56, 65, 88, 122, 140, 180, 191, 208, 227, 230, 254, 272, 288, 310, 326, 381, 391, 415, 486, 555, 567, 639, 645, 693, 728, 754, 806, 814, 825, 834, 872, 881, 897, 916, 918, 955, 965, 970, 988, 1049, 1065, 1082, 1100, 1124, 1149, 1162, 1187, 1220, 1221, 1259, 1287, 1300, 1316, 1325, 1332, 1346, 1347, 1376, 1382, 1398, 1420, 1456, 1465, 1470, 1475, 1479, 1484, 1497, 1519, 1566, 1586, 1660, 2998, 3018, 3019, 3022, 3024, 3028, 3039, 3074, 3100, 3108, 3111, 3112, 3130, 3132, 3204, 3504, 3591
Zero-point energy: 169.0 kcal/mol
Entropy at 298.15 K (vibrations below 60 cm^-1 counted as 60): 520.8 J/(mol K)
Rotational constants (GHz): 0.808, 0.380, 0.276

## C=C(C)/C(CF)=N/C, C6H10FN

18
C6H10FN
H -0.18 2.19 0.62
C -1.95 0.81 -0.87
C -1.15 -0.16 -0.41
H 2.82 0.18 0.41
H -1.50 -2.01 0.60
C 2.30 -0.64 0.90
H -0.92 -2.19 -1.03
H 2.30 -0.48 1.97
C 0.21 0.14 0.09
H -2.94 0.57 -1.25
H -1.65 1.85 -0.92
H -2.60 -1.69 -0.75
C -1.58 -1.59 -0.40
N 0.94 -0.85 0.43
H 2.86 -1.56 0.71
C 0.62 1.59 0.19
F 0.90 2.10 -1.08
H 1.52 1.72 0.79

Vibrational wavenumbers, cm⁻¹: 34, 56, 76, 178, 195, 227, 276, 383, 401, 432, 504, 546, 640, 718, 796, 929, 936, 987, 1019, 1052, 1070, 1079, 1108, 1154, 1195, 1270, 1379, 1411, 1424, 1437, 1453, 1479, 1489, 1499, 1514, 1548, 1671, 1686, 3025, 3050, 3086, 3096, 3120, 3128, 3137, 3147, 3158, 3247
Zero-point energy: 95.0 kcal/mol
Entropy at 298.15 K (vibrations below 60 cm^-1 counted as 60): 399.9 J/(mol K)
Rotational constants (GHz): 2.335, 1.843, 1.103